## Proton affinities of OB(O)C=CC(F)(F)F, computed (gas phase, 298.15 K, ±2 kJ/mol)

ion formed: atom | proton affinity (kJ/mol)
- OB([OH2+])C=CC(F)(F)F: O | 743